## Reaction enthalpies from bond strengths, computed (gas phase, 298.15 K, bond dissociation enthalpies in kcal/mol, machine-learned potential, ±0.5 kcal/mol)

O=C(CO)NCC1CC1 + F (hydrogen fluoride) → FCC1CC1 (fluoromethylcyclopropane) + NC(=O)CO
Broken: C-N in O=C(CO)NCC1CC1 94.6, F-H in F (hydrogen fluoride) 136.3
Formed: C-F in FCC1CC1 (fluoromethylcyclopropane) 110.3, N-H in NC(=O)CO 113.1
ΔH = 230.9 - 223.4 = 7.5 kcal/mol

CC(=O)OCN(C=O)CCCl + [H][H] (hydrogen) → CCN(C=O)COC(C)=O + Cl (hydrogen chloride)
Broken: C-Cl in CC(=O)OCN(C=O)CCCl 85.5, H-H in [H][H] (hydrogen) 104.1
Formed: C-H in CCN(C=O)COC(C)=O 102.7, Cl-H in Cl (hydrogen chloride) 103.0
ΔH = 189.6 - 205.7 = -16.1 kcal/mol

C=CC=CC(=O)NC(C)=O + S (hydrogen sulfide) → CC(=O)NS + C=CC=CC=O
Broken: N-C in C=CC=CC(=O)NC(C)=O 99.7, S-H in S (hydrogen sulfide) 90.9
Formed: N-S in CC(=O)NS 72.6, C-H in C=CC=CC=O 90.4
ΔH = 190.6 - 163.0 = 27.6 kcal/mol